Proton affinities, calculated (gas phase, 298.15 K, machine-learned potential, ±0.5 kcal/mol)

**O=Cc1cccnc1Cl**

| ion formed | atom | proton affinity (kcal/mol) |
| --- | --- | --- |
| O=Cc1ccc[nH+]c1Cl | N | 209.6 |
| [OH+]=Cc1cccnc1Cl | O | 194.5 |

**O=Cc1cccnc1O**

| ion formed | atom | proton affinity (kcal/mol) |
| --- | --- | --- |
| O=Cc1ccc[nH+]c1O | N | 218.7 |
| Oc1ncccc1C=[OH+] | O | 201.5 |

**O=Cc1cccnc1S**

| ion formed | atom | proton affinity (kcal/mol) |
| --- | --- | --- |
| O=Cc1ccc[nH+]c1S | N | 217.6 |
| [OH+]=Cc1cccnc1S | O | 198.1 |